Computed geometry and vibrations (gas phase, Å, at the energy minimum):

c1nsc2c1CNCS2, C5H6N2S2:

15
C5H6N2S2
C -0.45 0.76 -1.06
H 1.18 -1.79 -0.36
H -0.38 -1.58 1.32
H -2.75 -0.03 1.20
S 1.13 0.75 -1.79
N 1.35 -1.06 0.31
H 0.37 -0.10 1.87
H 2.98 -0.26 -0.72
S -1.81 1.55 -1.72
N -2.86 1.08 -0.54
C 2.01 0.04 -0.33
C 0.11 -0.67 0.97
C -0.82 0.13 0.11
C -2.20 0.36 0.35
H 2.15 0.84 0.40

Harmonic vibrations (cm^-1): 74, 165, 260, 284, 328, 365, 433, 515, 536, 598, 641, 659, 732, 777, 816, 890, 912, 956, 1007, 1075, 1091, 1167, 1211, 1240, 1301, 1328, 1345, 1389, 1433, 1476, 1493, 1505, 1563, 3036, 3074, 3094, 3141, 3187, 3535
Zero-point energy: 290.9 kJ/mol
Entropy at 298.15 K (vibrations below 60 cm^-1 counted as 60): 366.3 J/(mol K)
Rotational constants (GHz): 2.259, 1.099, 0.759

c1nsc2c1N[C@H](S[C@H]1NCCCO1)CCCC2, C12H19N3OS2:

37
C12H19N3OS2
C 1.83 -2.04 -2.50
H -0.22 -0.71 -0.63
C -0.42 2.53 0.16
S 1.89 1.26 -0.34
H 3.35 -0.33 -1.31
H -1.34 0.22 2.72
C -2.14 0.91 2.44
H 0.75 -3.24 -1.10
H 2.57 -3.37 0.58
C -1.58 2.34 2.47
C -0.28 2.54 1.69
C 2.66 -2.69 -0.27
H -2.35 3.03 2.10
N -4.10 -0.14 -0.84
C -1.94 0.08 0.01
H -1.46 2.69 -0.13
H 1.50 -1.28 0.71
H 0.44 1.79 2.00
H 0.14 3.36 -0.27
H -1.40 2.60 3.51
H 2.11 -4.07 -1.85
H 1.14 -2.23 -3.32
O 1.46 -0.77 -1.96
N -0.52 0.04 -0.00
C 0.08 1.27 -0.54
H 2.84 -1.96 -2.92
C 2.34 -0.40 -0.90
C -2.81 -0.26 -1.06
H -2.47 -0.61 -2.03
H -2.93 0.82 3.19
H 3.71 -2.71 -0.58
H 0.13 3.51 1.99
C -2.66 0.48 1.11
S -4.32 0.41 0.70
N 2.37 -1.33 0.19
C 1.78 -3.11 -1.43
H -0.12 1.36 -1.61

Harmonic vibrations (cm^-1): 27, 45, 53, 90, 96, 129, 146, 185, 210, 246, 262, 266, 289, 291, 342, 355, 376, 392, 433, 459, 469, 531, 540, 579, 588, 610, 667, 685, 723, 762, 766, 773, 808, 826, 848, 867, 888, 898, 900, 908, 926, 945, 966, 969, 998, 1018, 1054, 1059, 1093, 1097, 1116, 1145, 1148, 1179, 1189, 1204, 1232, 1237, 1250, 1260, 1264, 1286, 1298, 1309, 1344, 1351, 1358, 1363, 1374, 1375, 1379, 1391, 1394, 1405, 1407, 1437, 1479, 1479, 1487, 1491, 1494, 1495, 1497, 1507, 1514, 1607, 2995, 3008, 3022, 3025, 3026, 3035, 3036, 3042, 3044, 3073, 3082, 3086, 3088, 3090, 3106, 3115, 3180, 3502, 3518
Zero-point energy: 821.0 kJ/mol
Entropy at 298.15 K (vibrations below 60 cm^-1 counted as 60): 540.7 J/(mol K)
Rotational constants (GHz): 0.566, 0.235, 0.194

c1nsc2c1N[C@H](S[C@@H]1NCCCO1)CCCC2, C12H19N3OS2:

37
C12H19N3OS2
H -2.03 -2.89 -2.72
C 0.85 2.71 2.22
H 2.05 0.90 2.19
N -0.11 -2.19 -0.20
H 0.46 -1.35 -0.20
C -1.48 -1.84 -0.40
H -0.62 2.67 3.79
C -1.37 -2.01 -2.73
H -0.18 -4.01 -1.19
C 0.08 -2.45 -2.66
C -1.34 1.28 2.35
H 0.35 3.28 1.43
H 0.73 -1.59 -2.80
H -1.37 0.93 -0.74
H 1.41 -3.27 -1.14
C -0.18 1.96 3.08
C 1.75 1.48 0.15
H 0.14 0.90 -2.70
S 3.06 1.48 -0.96
H -2.07 -2.77 -0.39
H 0.29 -3.17 -3.45
H 2.90 2.33 1.69
H -1.58 -1.44 -3.63
H 0.35 1.22 3.68
H 0.03 -0.12 1.45
H -2.03 2.02 1.95
H -1.89 0.68 3.08
S -2.18 -0.86 0.95
C 1.95 1.82 1.60
C 0.89 1.09 -1.94
N 2.15 1.19 -2.30
H 1.34 3.43 2.86
N -0.69 1.18 -0.03
C 0.35 -3.06 -1.29
O -1.72 -1.17 -1.63
C 0.60 1.23 -0.56
C -0.90 0.40 1.19

Harmonic vibrations (cm^-1): 34, 51, 55, 77, 111, 134, 156, 196, 212, 226, 257, 272, 284, 307, 333, 345, 356, 405, 425, 438, 468, 472, 522, 540, 574, 587, 644, 668, 683, 747, 782, 795, 797, 836, 842, 869, 876, 880, 890, 905, 923, 944, 970, 976, 997, 1024, 1069, 1071, 1094, 1098, 1117, 1140, 1150, 1172, 1186, 1193, 1236, 1237, 1255, 1260, 1268, 1284, 1297, 1311, 1347, 1349, 1359, 1375, 1376, 1378, 1388, 1391, 1400, 1404, 1408, 1445, 1478, 1481, 1488, 1494, 1495, 1500, 1509, 1511, 1534, 1620, 2989, 3004, 3020, 3024, 3036, 3037, 3041, 3044, 3046, 3068, 3074, 3093, 3096, 3096, 3108, 3112, 3186, 3491, 3564
Zero-point energy: 820.6 kJ/mol
Entropy at 298.15 K (vibrations below 60 cm^-1 counted as 60): 541.5 J/(mol K)
Rotational constants (GHz): 0.453, 0.335, 0.221

c1nscc1O[C@H]1S[C@H]2OCN[C@H]2[C@@H]2CCCCN[C@H]21, C13H19N3O2S2:

39
C13H19N3O2S2
C -2.82 -1.33 -0.56
C 2.39 1.09 0.43
C -0.10 1.02 -0.12
H 2.35 1.35 1.50
H 1.39 -0.33 -0.83
H -2.38 -2.82 -2.13
N -0.29 1.41 -1.51
C 0.28 -0.71 2.43
H -0.04 1.93 0.47
H 1.27 -3.54 2.22
N 0.68 -2.21 0.70
C -1.38 0.33 0.33
C 1.19 0.19 0.11
N -4.34 -2.85 -1.44
H 3.55 2.72 -0.31
H 0.34 2.57 -3.08
C 0.57 2.46 -2.02
H 3.29 0.50 0.29
S -5.21 -2.01 -0.33
H -2.21 1.02 0.17
H 2.57 3.10 -2.40
H 1.92 3.18 0.10
C 2.08 2.30 -1.83
C -3.94 -1.00 0.17
O 0.18 -1.99 2.98
H -4.05 -0.26 0.95
C -3.11 -2.39 -1.46
O -1.57 -0.80 -0.51
H 0.28 3.40 -1.54
H 2.42 1.35 -2.28
C 1.14 -0.91 1.18
H 2.16 -1.05 1.56
H 0.73 -0.06 3.18
C 0.41 -2.95 1.91
H -0.18 -2.08 0.19
S -1.40 -0.02 2.10
H -0.24 0.59 -2.10
H -0.46 -3.59 1.80
C 2.51 2.39 -0.37

Harmonic vibrations (cm^-1): 27, 41, 46, 68, 88, 97, 127, 148, 171, 209, 235, 255, 269, 296, 318, 345, 362, 385, 410, 422, 452, 499, 520, 526, 553, 607, 635, 671, 702, 724, 742, 752, 766, 786, 794, 806, 830, 838, 867, 884, 886, 910, 918, 931, 945, 960, 982, 1008, 1020, 1024, 1047, 1062, 1069, 1102, 1118, 1134, 1149, 1168, 1176, 1185, 1195, 1224, 1235, 1247, 1249, 1258, 1268, 1288, 1300, 1317, 1334, 1340, 1342, 1358, 1363, 1371, 1377, 1394, 1396, 1404, 1407, 1409, 1417, 1428, 1485, 1491, 1491, 1507, 1511, 1514, 1543, 1586, 3010, 3016, 3017, 3022, 3028, 3038, 3051, 3056, 3060, 3062, 3071, 3079, 3084, 3106, 3111, 3205, 3260, 3532, 3533
Zero-point energy: 852.0 kJ/mol
Entropy at 298.15 K (vibrations below 60 cm^-1 counted as 60): 564.2 J/(mol K)
Rotational constants (GHz): 0.447, 0.210, 0.168

c1nscc1O[C@H]1S[C@@H]2OCN[C@H]2[C@H]2CCCCN[C@@H]21, C13H19N3O2S2:

39
C13H19N3O2S2
H 2.62 -0.77 2.35
S -1.93 0.44 -1.43
C 0.15 2.32 -2.84
H -1.54 3.26 -1.77
H 2.16 0.95 -0.83
C 0.57 -0.10 -0.18
H -1.89 -1.67 -0.29
H -2.17 -1.61 2.44
H -3.99 0.58 1.87
C -3.67 -0.46 1.75
C 2.76 -1.41 1.48
C 1.62 -2.42 1.34
O -3.60 -0.74 0.33
C -0.82 3.24 -2.57
C -1.53 -0.12 1.21
H -0.27 1.88 -0.38
C 0.85 2.64 -4.03
H 0.45 0.25 1.91
H 3.05 -1.24 -0.62
C -0.23 0.95 -0.95
O 0.50 1.20 -2.14
H -0.51 -2.55 1.23
C 0.23 -1.87 1.67
H 1.66 2.05 -4.44
C -0.04 -0.43 1.21
C -2.24 -0.67 -0.03
H 0.57 -1.01 -0.81
H 0.08 -1.90 2.75
S -0.77 4.42 -3.80
H 1.80 -3.27 2.00
H 1.64 -2.81 0.32
C 2.96 -0.56 0.24
H -4.39 -1.13 2.20
N 1.91 0.44 0.01
H 3.69 -1.96 1.64
H -1.67 0.96 1.20
N 0.47 3.74 -4.64
H 3.89 -0.00 0.32
N -2.35 -0.62 2.31

Harmonic vibrations (cm^-1): 31, 42, 51, 70, 92, 118, 129, 152, 203, 208, 241, 260, 272, 299, 324, 336, 369, 381, 412, 425, 442, 498, 503, 524, 535, 582, 626, 635, 697, 714, 725, 760, 765, 796, 804, 819, 837, 850, 881, 886, 900, 910, 919, 939, 972, 976, 994, 1007, 1036, 1055, 1066, 1071, 1084, 1115, 1120, 1130, 1154, 1178, 1180, 1185, 1194, 1204, 1234, 1239, 1247, 1257, 1268, 1278, 1306, 1315, 1334, 1338, 1352, 1368, 1378, 1380, 1383, 1391, 1399, 1403, 1409, 1415, 1426, 1431, 1482, 1488, 1498, 1506, 1515, 1524, 1537, 1585, 2940, 2951, 3014, 3026, 3030, 3034, 3035, 3044, 3057, 3058, 3072, 3076, 3082, 3084, 3141, 3212, 3252, 3508, 3529
Zero-point energy: 852.4 kJ/mol
Entropy at 298.15 K (vibrations below 60 cm^-1 counted as 60): 561.4 J/(mol K)
Rotational constants (GHz): 0.433, 0.194, 0.143

c1nscc1OCc1nnon1, C5H4N4O2S:

16
C5H4N4O2S
C -0.90 -0.09 0.97
C 0.22 0.39 1.60
H 1.03 0.98 1.22
H -2.62 -1.34 1.56
N 1.95 0.50 -1.19
N -1.23 -1.00 3.07
H -0.20 1.83 -0.60
S 0.19 -0.18 3.21
C -0.49 0.92 -1.12
N 1.92 -1.28 -2.54
C 0.74 0.19 -1.55
H -1.08 1.17 -1.99
O -1.31 0.11 -0.31
C -1.69 -0.87 1.85
N 0.73 -0.91 -2.38
O 2.74 -0.42 -1.80

Harmonic vibrations (cm^-1): 30, 47, 74, 154, 195, 284, 328, 379, 500, 527, 577, 638, 661, 663, 689, 708, 767, 801, 804, 880, 890, 954, 974, 1017, 1046, 1078, 1107, 1186, 1250, 1284, 1340, 1388, 1417, 1431, 1472, 1497, 1588, 1595, 3063, 3141, 3215, 3254
Zero-point energy: 268.5 kJ/mol
Entropy at 298.15 K (vibrations below 60 cm^-1 counted as 60): 415.8 J/(mol K)
Rotational constants (GHz): 1.857, 0.485, 0.435